Electron affinities of radicals, calculated (isolated molecules, 298.15 K, ±2 kJ/mol)

radical,anion,electron affinity (kJ/mol)
[N-]=[N+]=NC(=O)[CH]CC1CC1,[N-]=[N+]=NC(=O)[CH-]CC1CC1,211.9